## Bond dissociation enthalpy by substituent (computed, isolated molecules, 298.15 K, ±0.5 kcal/mol)

| substituent | molecule | product | bond dissociation enthalpy (kcal/mol) |
| --- | --- | --- | --- |
| dimethylamino | C#Cc1cccc(NCN(C)C)c1 | C#Cc1[c]ccc(NCN(C)C)c1 + [H] | 114.8 |
| phenyl | C#Cc1cccc(NCc2ccccc2)c1 | C#Cc1[c]ccc(NCc2ccccc2)c1 + [H] | 114.9 |
| aminomethyl | C#Cc1cccc(NCCN)c1 | C#Cc1[c]ccc(NCCN)c1 + [H] | 114.9 |
| hydroxymethyl | C#Cc1cccc(NCCO)c1 | C#Cc1[c]ccc(NCCO)c1 + [H] | 114.9 |
| ethynyl | C#CCNc1cccc(C#C)c1 | C#CCNc1cc[c]c(C#C)c1 + [H] | 114.9 |
| fluoro | C#Cc1cccc(NCF)c1 | C#Cc1[c]ccc(NCF)c1 + [H] | 114.9 |
| methylthio | C#Cc1cccc(NCSC)c1 | C#Cc1[c]ccc(NCSC)c1 + [H] | 114.9 |
| ethyl | C#Cc1cccc(NCCC)c1 | C#Cc1[c]ccc(NCCC)c1 + [H] | 114.9 |
| methyl | C#Cc1cccc(NCC)c1 | C#Cc1[c]ccc(NCC)c1 + [H] | 114.9 |
| H | C#Cc1cccc(NC)c1 | C#Cc1[c]ccc(NC)c1 + [H] | 114.9 |
| isopropyl | C#Cc1cccc(NCC(C)C)c1 | C#Cc1[c]ccc(NCC(C)C)c1 + [H] | 115.0 |
| bromo | C#Cc1cccc(NCBr)c1 | C#Cc1[c]ccc(NCBr)c1 + [H] | 115.0 |
| acetyl | C#Cc1cccc(NCC(C)=O)c1 | C#Cc1[c]ccc(NCC(C)=O)c1 + [H] | 115.0 |
| acetamido | C#Cc1cccc(NCNC(C)=O)c1 | C#Cc1[c]ccc(NCNC(C)=O)c1 + [H] | 115.0 |
| mercapto | C#Cc1cccc(NCS)c1 | C#Cc1[c]ccc(NCS)c1 + [H] | 115.0 |
| methoxycarbonyl | C#Cc1cccc(NCC(=O)OC)c1 | C#Cc1[c]ccc(NCC(=O)OC)c1 + [H] | 115.0 |
| carbamoyl | C#Cc1cccc(NCC(N)=O)c1 | C#Cc1[c]ccc(NCC(N)=O)c1 + [H] | 115.0 |
| formyl | C#Cc1cccc(NCC=O)c1 | C#Cc1[c]ccc(NCC=O)c1 + [H] | 115.0 |
| trifluoromethyl | C#Cc1cccc(NCC(F)(F)F)c1 | C#Cc1[c]ccc(NCC(F)(F)F)c1 + [H] | 115.1 |
| nitro | C#Cc1cccc(NC[N+](=O)[O-])c1 | C#Cc1[c]ccc(NC[N+](=O)[O-])c1 + [H] | 115.1 |

| substituent | molecule | product | bond dissociation enthalpy (kcal/mol) |
| --- | --- | --- | --- |
| aminomethyl | C=CC(F)OC(=O)CCN | C=[C]C(F)OC(=O)CCN + [H] | 111.5 |
| 4-pyridyl | C=CC(F)OC(=O)Cc1ccncc1 | C=[C]C(F)OC(=O)Cc1ccncc1 + [H] | 111.6 |
| H | C=CC(F)OC(C)=O | C=[C]C(F)OC(C)=O + [H] | 111.7 |
| propynyl | C=CC(F)OC(=O)CC#CC | C=[C]C(F)OC(=O)CC#CC + [H] | 111.7 |
| fluoro | C=CC(F)OC(=O)CF | C=[C]C(F)OC(=O)CF + [H] | 111.9 |
| difluoromethyl | C=CC(F)OC(=O)CC(F)F | C=[C]C(F)OC(=O)CC(F)F + [H] | 111.9 |

| substituent | molecule | product | bond dissociation enthalpy (kcal/mol) |
| --- | --- | --- | --- |
| propynyl | CC#CNC(=S)NS | CC#C[NH] + S=[C]NS | 72.4 |
| phenyl | S=C(NS)Nc1ccccc1 | S=[C]NS + [NH]c1ccccc1 | 78.0 |
| methoxymethyl | COCNC(=S)NS | COC[NH] + S=[C]NS | 93.9 |
| aminomethyl | NCNC(=S)NS | [NH]CN + S=[C]NS | 94.7 |
| H | NC(=S)NS | [NH2] + S=[C]NS | 95.5 |
| silyl | [SiH3]NC(=S)NS | [NH][SiH3] + S=[C]NS | 102.8 |